## Computed conformers (isolated molecules, atoms numbered as in the SMILES, hydrogens last, machine-learned potential, ±0.4 kJ/mol)

### C#C[C@H](/C=C\c1ccc(C(F)(F)F)cc1)OC=C

| conformer | shape | ΔE (kJ/mol) |
| --- | --- | --- |
| 1 | C2-C3-C4-C5 141°; C4-C5-C6-C7 -142°; C8-C9-C10-F11 -62°; C2-C3-O16-C17 -74°; C3-O16-C17-C18 1° | 0.0 |
| 2 | C2-C3-C4-C5 140°; C4-C5-C6-C7 -143°; C8-C9-C10-F11 0°; C2-C3-O16-C17 -73°; C3-O16-C17-C18 1° | 0.1 |
| 3 | C2-C3-C4-C5 107°; C4-C5-C6-C7 -42°; C8-C9-C10-F11 18°; C2-C3-O16-C17 -160°; C3-O16-C17-C18 -1° | 0.6 |
| 4 | C2-C3-C4-C5 106°; C4-C5-C6-C7 -40°; C8-C9-C10-F11 133°; C2-C3-O16-C17 -167°; C3-O16-C17-C18 -168° | 7.6 |
| 5 | C2-C3-C4-C5 -41°; C4-C5-C6-C7 140°; C8-C9-C10-F11 -163°; C2-C3-O16-C17 -74°; C3-O16-C17-C18 5° | 10.3 |

### C=CC(=C)/C=C/CCO

| conformer | shape | ΔE (kJ/mol) |
| --- | --- | --- |
| 1 | C1-C2-C3-C4 -44°; C2-C3-C5-C6 -7°; C5-C6-C7-C8 107°; C6-C7-C8-O9 -64°; C7-C8-O9-H21 52° | 0.0 |
| 2 | C1-C2-C3-C4 -158°; C2-C3-C5-C6 27°; C5-C6-C7-C8 108°; C6-C7-C8-O9 -64°; C7-C8-O9-H21 47° | 3.5 |
| 3 | C1-C2-C3-C4 -174°; C2-C3-C5-C6 -139°; C5-C6-C7-C8 -124°; C6-C7-C8-O9 -64°; C7-C8-O9-H21 177° | 5.5 |
| 4 | C1-C2-C3-C4 -174°; C2-C3-C5-C6 -138°; C5-C6-C7-C8 -118°; C6-C7-C8-O9 -177°; C7-C8-O9-H21 -178° | 5.7 |
| 5 | C1-C2-C3-C4 174°; C2-C3-C5-C6 138°; C5-C6-C7-C8 -114°; C6-C7-C8-O9 -176°; C7-C8-O9-H21 -178° | 6.0 |

### C=CC(=C)/C=C\CCO

| conformer | shape | ΔE (kJ/mol) |
| --- | --- | --- |
| 1 | C1-C2-C3-C4 -177°; C2-C3-C5-C6 -119°; C5-C6-C7-C8 103°; C6-C7-C8-O9 -68°; C7-C8-O9-H21 47° | 0.0 |
| 2 | C1-C2-C3-C4 174°; C2-C3-C5-C6 128°; C5-C6-C7-C8 118°; C6-C7-C8-O9 -66°; C7-C8-O9-H21 176° | 3.1 |
| 3 | C1-C2-C3-C4 -174°; C2-C3-C5-C6 -131°; C5-C6-C7-C8 134°; C6-C7-C8-O9 64°; C7-C8-O9-H21 -176° | 3.7 |
| 4 | C1-C2-C3-C4 174°; C2-C3-C5-C6 126°; C5-C6-C7-C8 109°; C6-C7-C8-O9 175°; C7-C8-O9-H21 61° | 4.0 |
| 5 | C1-C2-C3-C4 174°; C2-C3-C5-C6 127°; C5-C6-C7-C8 -126°; C6-C7-C8-O9 -175°; C7-C8-O9-H21 -63° | 4.7 |

### CCc1cc(SC)cc(OC)c1C(F)(F)F

| conformer | shape | ΔE (kJ/mol) |
| --- | --- | --- |
| 1 | C1-C2-C3-C4 -98°; C4-C5-S6-C7 -1°; C8-C9-O10-C11 1°; C9-C12-C13-F14 -180° | 0.0 |
| 2 | C1-C2-C3-C4 -79°; C4-C5-S6-C7 1°; C8-C9-O10-C11 1°; C9-C12-C13-F14 11° | 3.4 |
| 3 | C1-C2-C3-C4 -102°; C4-C5-S6-C7 -179°; C8-C9-O10-C11 -61°; C9-C12-C13-F14 -174° | 9.2 |

### CC(C)CNC(=O)[C@H](C=O)CN(C)C

| conformer | shape | ΔE (kJ/mol) |
| --- | --- | --- |
| 1 | C1-C2-C4-N5 176°; C2-C4-N5-C6 -82°; C4-N5-C6-O7 -5°; N5-C6-C8-C9 133°; C6-C8-C9-O10 -139°; hydrogen bond N5-H···N12 1.96 Å | 0.0 |
| 2 | C1-C2-C4-N5 62°; C2-C4-N5-C6 -101°; C4-N5-C6-O7 -5°; N5-C6-C8-C9 135°; C6-C8-C9-O10 -138°; hydrogen bond N5-H···N12 1.95 Å | 0.9 |
| 3 | C1-C2-C4-N5 -176°; C2-C4-N5-C6 -104°; C4-N5-C6-O7 -5°; N5-C6-C8-C9 134°; C6-C8-C9-O10 -138°; hydrogen bond N5-H···N12 1.96 Å | 2.1 |
| 4 | C1-C2-C4-N5 62°; C2-C4-N5-C6 103°; C4-N5-C6-O7 -2°; N5-C6-C8-C9 -54°; C6-C8-C9-O10 76°; hydrogen bond N5-H···O10 2.24 Å | 9.5 |
| 5 | C1-C2-C4-N5 62°; C2-C4-N5-C6 -99°; C4-N5-C6-O7 -4°; N5-C6-C8-C9 2°; C6-C8-C9-O10 -3°; hydrogen bond N5-H···O10 1.93 Å | 11.4 |

### COOC(=O)CCC(=O)O

| conformer | shape | ΔE (kJ/mol) |
| --- | --- | --- |
| 1 | C1-O2-O3-C4 -90°; O2-O3-C4-O5 4°; O3-C4-C6-C7 -152°; C4-C6-C7-C8 64°; C6-C7-C8-O9 2° | 0.0 |
| 2 | C1-O2-O3-C4 -91°; O2-O3-C4-O5 5°; O3-C4-C6-C7 -156°; C4-C6-C7-C8 65°; C6-C7-C8-O9 5° | 0.1 |
| 3 | C1-O2-O3-C4 90°; O2-O3-C4-O5 -4°; O3-C4-C6-C7 -161°; C4-C6-C7-C8 68°; C6-C7-C8-O9 8° | 4.4 |
| 4 | C1-O2-O3-C4 -88°; O2-O3-C4-O5 1°; O3-C4-C6-C7 -30°; C4-C6-C7-C8 -59°; C6-C7-C8-O9 3° | 6.9 |
| 5 | C1-O2-O3-C4 112°; O2-O3-C4-O5 179°; O3-C4-C6-C7 -174°; C4-C6-C7-C8 68°; C6-C7-C8-O9 16° | 8.1 |

18
COOC(=O)CCC(=O)O conformer 1, 0.0 kJ/mol
C -2.8303 -0.5337 -1.0938
O -2.4052 0.7911 -1.3840
O -0.9712 0.7341 -1.5025
C -0.3769 0.9418 -0.2969
O -0.9513 1.0859 0.7417
C 1.1188 0.9730 -0.4933
C 1.8265 0.5234 0.7697
C 1.5065 -0.9093 1.0934
O 0.8115 -1.6331 0.4285
O 2.1002 -1.3085 2.2323
H -2.5092 -1.2176 -1.8772
H -3.9153 -0.4632 -1.0768
H -2.4592 -0.8551 -0.1230
H 1.3832 0.3505 -1.3447
H 1.3938 2.0007 -0.7321
H 2.9075 0.6162 0.6694
H 1.5287 1.1325 1.6219
H 1.8419 -2.2287 2.3677

18
COOC(=O)CCC(=O)O conformer 2, 0.1 kJ/mol
C -1.4447 1.0033 2.5961
O -0.9308 2.0609 1.7990
O -0.9871 1.6013 0.4357
C 0.1780 0.9930 0.0835
O 1.0960 0.7797 0.8191
C 0.1211 0.6551 -1.3855
C 1.0603 -0.4908 -1.7036
C 0.6298 -1.7557 -1.0146
O -0.3800 -1.8889 -0.3736
O 1.5132 -2.7518 -1.2046
H -1.4341 1.4076 3.6055
H -0.8038 0.1259 2.5365
H -2.4633 0.7606 2.2986
H 0.4153 1.5493 -1.9358
H -0.9046 0.4199 -1.6598
H 1.0909 -0.6838 -2.7757
H 2.0772 -0.2654 -1.3869
H 1.1666 -3.5202 -0.7338

18
COOC(=O)CCC(=O)O conformer 3, 4.4 kJ/mol
C -2.7251 -1.0194 -1.9088
O -2.1748 0.2640 -1.6598
O -1.7133 0.2583 -0.2961
C -0.4157 -0.1485 -0.2247
O 0.2380 -0.5297 -1.1502
C 0.0305 -0.0903 1.2158
C 1.5430 -0.0770 1.3040
C 2.1077 1.2057 0.7596
O 1.4593 2.1642 0.4328
O 3.4512 1.1725 0.6934
H -3.5320 -1.2339 -1.2097
H -1.9546 -1.7869 -1.8661
H -3.1169 -0.9454 -2.9203
H -0.3710 -0.9710 1.7181
H -0.4038 0.7877 1.6872
H 1.9788 -0.9047 0.7478
H 1.8728 -0.1732 2.3385
H 3.7258 2.0275 0.3386

18
COOC(=O)CCC(=O)O conformer 4, 6.9 kJ/mol
C -0.0736 -0.0372 2.7538
O 0.2503 -1.2919 2.1697
O 0.4014 -1.0514 0.7595
C -0.7966 -1.1750 0.1118
O -1.8354 -1.4297 0.6395
C -0.5831 -0.9774 -1.3706
C 0.5552 -0.0430 -1.7453
C 0.3649 1.3311 -1.1672
O -0.5418 1.6649 -0.4500
O 1.3458 2.1714 -1.5458
H 0.7145 0.6888 2.5611
H -1.0313 0.3258 2.3872
H -0.1348 -0.2528 3.8178
H -1.5317 -0.6178 -1.7609
H -0.4017 -1.9641 -1.7982
H 0.6286 0.0542 -2.8286
H 1.5175 -0.4182 -1.4004
H 1.1518 3.0224 -1.1335